## Enthalpies of isomers, calculated (isolated molecules, 298.15 K, from a machine-learned potential, ±0.3 kcal/mol)

### C14H25ClN4OSSi

isomer: ΔH relative to the lowest isomer listed (kcal/mol)
CC(C)(C)[C@H]1S[C@@H](CC(=O)c2nnn[nH]2)C[C@H]1[Si](C)(C)CCl: 6.7
CC(C)(C)[C@H]1S[C@H](CC(=O)c2nnn[nH]2)C[C@H]1[Si](C)(C)CCl: 5.8
CC(C)(C)[C@H]1S[C@H](CC(=O)c2nnn[nH]2)C[C@@H]1[Si](C)(C)CCl: 1.1
CC(C)(C)[C@H]1S[C@@H](CC(=O)c2nnn[nH]2)C[C@@H]1[Si](C)(C)CCl: 0.0

### C7H9ClO2

CC(=O)O/C=C/[C@H]1C[C@H]1Cl: 1.3
CC(=O)O/C=C\[C@H]1C[C@@H]1Cl: 0.6
CC(=O)O/C=C/[C@H]1C[C@@H]1Cl: 0.3
CC(=O)O/C=C\[C@H]1C[C@H]1Cl: 0.0